# Tautomers, calculated (isolated molecules, 298.15 K, ±2 kJ/mol)

| tautomer A | tautomer B | ΔH (A to B) (kJ/mol) | ΔG (A to B) (kJ/mol) |
| --- | --- | --- | --- |
| CCc1cnccc1S | CCc1c[nH]ccc1=S | 23 | 25 |
| CCc1cnccc1S | CCC1C=NC=CC1=S | 108 | 108 |
| COC(=O)C(=O)CC(=O)CO | COC(O)C(=O)CC(=O)C=O | 67 | 68 |
| COC(=O)C(=O)CC(=O)CO | COC(O)=C(O)CC(=O)C=O | 108 | 107 |
| COC(=O)C(=O)CC(=O)CO | COC(O)C(O)=CC(=O)C=O | 64 | 66 |
| COC(=O)C(=O)CC(=O)CO | COC(=O)C(=O)CC(O)C=O | 14 | 15 |
| NC(CO)C(=O)OCCl | NC(C=O)C(O)OCCl | 50 | 51 |
| NC(CO)C(=O)OCCl | NC(CO)=C(O)OCCl | 89 | 89 |
| NC(CO)C(=O)OCCl | NC(=CO)C(O)OCCl | 89 | 88 |
| NC(CO)C(=O)OCCl | N=C(CO)C(O)OCCl | 68 | 68 |
| CC(=O)c1cccc(NC(=O)CCN)c1 | C=C(O)c1cccc(N=C(O)CCN)c1 | 107 | 109 |
| CC(=O)c1cccc(NC(=O)CCN)c1 | C=C(O)c1cccc(NC(=O)CCN)c1 | 61 | 61 |
| CC(=O)c1cccc(NC(=O)CCN)c1 | CC(=O)c1cccc(N=C(O)CCN)c1 | 52 | 53 |
| CC(=O)c1cccc(NC(=O)CCN)c1 | C=C(O)c1cccc(NC(O)=CCN)c1 | 142 | 144 |
| CN(CCF)C(=O)CBr | CN(CCF)C(O)=CBr | 87 | 90 |
| COC(=O)C1CCC(C(=O)O)CC1 | COC(O)=C1CCC(=C(O)O)CC1 | 225 | 220 |
| COC(=O)C1CCC(C(=O)O)CC1 | COC(O)=C1CCC(C(=O)O)CC1 | 116 | 115 |
| COC(=O)C1CCC(C(=O)O)CC1 | COC(=O)C1CCC(=C(O)O)CC1 | 108 | 105 |